**Bond dissociation enthalpies (computed, isolated molecules, 298.15 K, ±0.5 kcal/mol)**

COC(=S)CC1CC1:

bond,radicals formed,bond dissociation enthalpy (kcal/mol)
C-H,COC(=S)CC1[CH]C1 + [H] (hydrogen atom),108.8
C-H,COC(=S)C[C]1CC1 + [H] (hydrogen atom),106.6
C-H,[CH2]OC(=S)CC1CC1 + [H] (hydrogen atom),99.5
C-O,C[O] (methoxy radical) + S=[C]CC1CC1,96.1
C-C,[CH2]C(=S)OC + [CH]1CC1,88.2
C-C,CO[C]=S + [CH2]C1CC1,87.1
C-H,COC(=S)[CH]C1CC1 + [H] (hydrogen atom),84.6
C-O,[CH3] (methyl radical) + [O]C(=S)CC1CC1,63.1

COC(=S)CC1CO1:

bond,radicals formed,bond dissociation enthalpy (kcal/mol)
C-H,COC(=S)CC1[CH]O1 + [H] (hydrogen atom),103.8
C-H,COC(=S)C[C]1CO1 + [H] (hydrogen atom),103.3
C-H,[CH2]OC(=S)CC1CO1 + [H] (hydrogen atom),99.5
C-O,C[O] (methoxy radical) + S=[C]CC1CO1,95.1
C-H,COC(=S)[CH]C1CO1 + [H] (hydrogen atom),86.9
C-C,CO[C]=S + [CH2]C1CO1,86.8
C-C,[CH2]C(=S)OC + [CH]1CO1,84.9
C-O,[CH3] (methyl radical) + [O]C(=S)CC1CO1,63.5